Bond lengths and angles (computed, isolated molecules, atoms numbered as in the SMILES, hydrogens last):

COC(=O)c1nc(C(C)C)c[nH]1

bond: length (Å)
C1-O2: 1.433
O2-C3: 1.327
C3=O4: 1.212
C3-C5: 1.469
C5:N6: 1.316
N6:C7: 1.372
C7-C8: 1.496
C8-C9: 1.527
C8-C10: 1.527
C7:C11: 1.376
C11:N12: 1.366
N12:C5: 1.356

angle: value (degrees)
C1-O2-C3: 114.2
O2-C3-O4: 124.9
O2-C3-C5: 113.2
O4-C3-C5: 122.0
C3-C5-N6: 129.2
C3-C5-N12: 118.8
N6-C5-N12: 112.0
C5-N6-C7: 105.4
N6-C7-C8: 121.3
N6-C7-C11: 109.9
C8-C7-C11: 128.9
C7-C8-C9: 110.5
C7-C8-C10: 110.5
C9-C8-C10: 110.6

COC(=O)c1nc(C2CC2)c[nH]1

bond: length (Å)
C1-O2: 1.432
O2-C3: 1.353
C3=O4: 1.199
C3-C5: 1.471
C5:N6: 1.316
N6:C7: 1.369
C7-C8: 1.470
C8-C9: 1.508
C9-C10: 1.497
C7:C11: 1.377
C11:N12: 1.367
N12:C5: 1.358
C10-C8: 1.507

angle: value (degrees)
C1-O2-C3: 113.9
O2-C3-O4: 124.1
O2-C3-C5: 110.1
O4-C3-C5: 125.9
C3-C5-N6: 126.0
C3-C5-N12: 122.3
N6-C5-N12: 111.7
C5-N6-C7: 105.6
N6-C7-C8: 121.6
N6-C7-C11: 110.0
C8-C7-C11: 128.4
C7-C8-C9: 118.6
C7-C8-C10: 118.8
C9-C8-C10: 59.5